Conformers, computed (gas phase, atoms numbered as in the SMILES, hydrogens last, from a machine-learned potential, ±0.1 kcal/mol):

CCC[C@H](C)CCO

| conformer | shape | energy above the lowest (kcal/mol) |
| --- | --- | --- |
| 1 | C1-C2-C3-C4 -175°; C2-C3-C4-C5 -59°; C3-C4-C6-C7 -60°; C4-C6-C7-O8 -57°; C6-C7-O8-H24 -178° | 0.00 |
| 2 | C1-C2-C3-C4 -175°; C2-C3-C4-C5 -64°; C3-C4-C6-C7 -176°; C4-C6-C7-O8 60°; C6-C7-O8-H24 -64° | 0.15 |
| 3 | C1-C2-C3-C4 174°; C2-C3-C4-C5 -173°; C3-C4-C6-C7 -179°; C4-C6-C7-O8 56°; C6-C7-O8-H24 59° | 0.19 |
| 4 | C1-C2-C3-C4 -175°; C2-C3-C4-C5 -63°; C3-C4-C6-C7 -173°; C4-C6-C7-O8 176°; C6-C7-O8-H24 -58° | 0.40 |
| 5 | C1-C2-C3-C4 -175°; C2-C3-C4-C5 -63°; C3-C4-C6-C7 -172°; C4-C6-C7-O8 174°; C6-C7-O8-H24 178° | 0.45 |

CCC[C@H](C)CCl

| conformer | shape | energy above the lowest (kcal/mol) |
| --- | --- | --- |
| 1 | C1-C2-C3-C4 175°; C2-C3-C4-C5 -178°; C3-C4-C6-Cl7 59° | 0.00 |
| 2 | C1-C2-C3-C4 -174°; C2-C3-C4-C5 -63°; C3-C4-C6-Cl7 -172° | 0.37 |

COC(=O)C[C@H](C)CBr

| conformer | shape | energy above the lowest (kcal/mol) |
| --- | --- | --- |
| 1 | C1-O2-C3-O4 1°; O2-C3-C5-C6 -168°; C3-C5-C6-C7 -172°; C5-C6-C8-Br9 61° | 0.00 |
| 2 | C1-O2-C3-O4 -2°; O2-C3-C5-C6 164°; C3-C5-C6-C7 -70°; C5-C6-C8-Br9 62° | 0.72 |
| 3 | C1-O2-C3-O4 1°; O2-C3-C5-C6 -173°; C3-C5-C6-C7 62°; C5-C6-C8-Br9 -61° | 0.80 |
| 4 | C1-O2-C3-O4 0°; O2-C3-C5-C6 -180°; C3-C5-C6-C7 64°; C5-C6-C8-Br9 -59° | 0.82 |
| 5 | C1-O2-C3-O4 1°; O2-C3-C5-C6 -174°; C3-C5-C6-C7 -168°; C5-C6-C8-Br9 -173° | 1.09 |